## Reaction energies (computed, isolated molecules, 298.15 K, machine-learned potential, ±0.7 kcal/mol)

{"reaction": "O=C(Cl)CC(=O)c1ccc(Cl)s1 + Cl ⇌ O=C(Cl)CC(=O)c1cccs1 + ClCl", "heat_of_reaction_kcal_per_mol": 25.2, "gibbs_energy_of_reaction_kcal_per_mol": 24.7}
{"reaction": "CC(C)C(=O)CC(=O)O ⇌ O=C(O)CC(=O)C1CC1 + [H][H]", "heat_of_reaction_kcal_per_mol": 34.3, "gibbs_energy_of_reaction_kcal_per_mol": 26.3}
{"reaction": "O=C(O)CC(=O)CC(O)CCl ⇌ O=C(O)CC(=O)CC(=O)CCl + [H][H]", "heat_of_reaction_kcal_per_mol": 19.5, "gibbs_energy_of_reaction_kcal_per_mol": 10.4}
{"reaction": "O=C(O)CC(=O)O + Cl ⇌ O=C(O)CC(=O)Cl + O", "heat_of_reaction_kcal_per_mol": 10.8, "gibbs_energy_of_reaction_kcal_per_mol": 9.5}
{"reaction": "CC(=O)O + O=C=O ⇌ O=C(O)CC(=O)O", "heat_of_reaction_kcal_per_mol": 10.7, "gibbs_energy_of_reaction_kcal_per_mol": 21.9}
{"reaction": "O=C(O)CC(=O)O + OC(F)(F)F ⇌ O=C(O)CC(=O)OC(F)(F)F + O", "heat_of_reaction_kcal_per_mol": 7.8, "gibbs_energy_of_reaction_kcal_per_mol": 9.2}
{"reaction": "COC(O)(CC(=O)O)c1ccc(C(F)(F)F)cc1 ⇌ O=C(O)CC(=O)c1ccc(C(F)(F)F)cc1 + CO", "heat_of_reaction_kcal_per_mol": 13.2, "gibbs_energy_of_reaction_kcal_per_mol": -0.3}
{"reaction": "COC(=O)CC(=O)c1ccncc1 + O ⇌ O=C(O)CC(=O)c1ccncc1 + CO", "heat_of_reaction_kcal_per_mol": 5.7, "gibbs_energy_of_reaction_kcal_per_mol": 4.4}
{"reaction": "O=C(S)CC(O)C1CO1 ⇌ O=C(S)CC(=O)C1CO1 + [H][H]", "heat_of_reaction_kcal_per_mol": 18.8, "gibbs_energy_of_reaction_kcal_per_mol": 10.1}
{"reaction": "O=C(S)CC(=NO)c1ccccc1 + O ⇌ O=C(S)CC(=O)c1ccccc1 + NO", "heat_of_reaction_kcal_per_mol": 11.0, "gibbs_energy_of_reaction_kcal_per_mol": 8.9}
{"reaction": "O=CC(=O)CC(=O)C(F)(F)Cl + Cl ⇌ O=CC(=O)CC(=O)C(F)F + ClCl", "heat_of_reaction_kcal_per_mol": 28.1, "gibbs_energy_of_reaction_kcal_per_mol": 27.0}
{"reaction": "CC=O + O=CCC(=O)c1ccc(C(F)(F)F)cc1 ⇌ O=CC(=O)CC(=O)c1ccc(C(F)(F)F)cc1 + C", "heat_of_reaction_kcal_per_mol": -4.0, "gibbs_energy_of_reaction_kcal_per_mol": -1.4}